## Calculated bond lengths and angles (gas phase, atoms numbered as in the SMILES, hydrogens last)

### N#C/C=C/C=C/C=C/c1ccncc1

{"bond": "N1#C2", "length_angstrom": 1.159}
{"bond": "C2-C3", "length_angstrom": 1.425}
{"bond": "C3=C4", "length_angstrom": 1.347}
{"bond": "C4-C5", "length_angstrom": 1.440}
{"bond": "C5=C6", "length_angstrom": 1.350}
{"bond": "C6-C7", "length_angstrom": 1.440}
{"bond": "C7=C8", "length_angstrom": 1.347}
{"bond": "C8-C9", "length_angstrom": 1.461}
{"bond": "C9:C10", "length_angstrom": 1.395}
{"bond": "C10:C11", "length_angstrom": 1.389}
{"bond": "C11:N12", "length_angstrom": 1.334}
{"bond": "N12:C13", "length_angstrom": 1.338}
{"bond": "C13:C14", "length_angstrom": 1.386}
{"bond": "C14:C9", "length_angstrom": 1.398}

{"angle": "N1-C2-C3", "value_degrees": 179.4}
{"angle": "C2-C3-C4", "value_degrees": 121.9}
{"angle": "C3-C4-C5", "value_degrees": 123.3}
{"angle": "C4-C5-C6", "value_degrees": 122.7}
{"angle": "C5-C6-C7", "value_degrees": 123.7}
{"angle": "C6-C7-C8", "value_degrees": 122.7}
{"angle": "C7-C8-C9", "value_degrees": 126.2}
{"angle": "C8-C9-C10", "value_degrees": 119.5}
{"angle": "C8-C9-C14", "value_degrees": 123.8}
{"angle": "C10-C9-C14", "value_degrees": 116.7}
{"angle": "C9-C10-C11", "value_degrees": 119.6}
{"angle": "C10-C11-N12", "value_degrees": 123.8}
{"angle": "C11-N12-C13", "value_degrees": 116.4}
{"angle": "N12-C13-C14", "value_degrees": 124.2}

### N#C/C=C/C=C\C=C\c1ccncc1

{"bond": "N1#C2", "length_angstrom": 1.159}
{"bond": "C2-C3", "length_angstrom": 1.426}
{"bond": "C3=C4", "length_angstrom": 1.347}
{"bond": "C4-C5", "length_angstrom": 1.442}
{"bond": "C5=C6", "length_angstrom": 1.353}
{"bond": "C6-C7", "length_angstrom": 1.443}
{"bond": "C7=C8", "length_angstrom": 1.347}
{"bond": "C8-C9", "length_angstrom": 1.461}
{"bond": "C9:C10", "length_angstrom": 1.395}
{"bond": "C10:C11", "length_angstrom": 1.389}
{"bond": "C11:N12", "length_angstrom": 1.334}
{"bond": "N12:C13", "length_angstrom": 1.338}
{"bond": "C13:C14", "length_angstrom": 1.386}
{"bond": "C14:C9", "length_angstrom": 1.398}

{"angle": "N1-C2-C3", "value_degrees": 179.5}
{"angle": "C2-C3-C4", "value_degrees": 121.9}
{"angle": "C3-C4-C5", "value_degrees": 122.4}
{"angle": "C4-C5-C6", "value_degrees": 125.5}
{"angle": "C5-C6-C7", "value_degrees": 126.4}
{"angle": "C6-C7-C8", "value_degrees": 121.8}
{"angle": "C7-C8-C9", "value_degrees": 126.3}
{"angle": "C8-C9-C10", "value_degrees": 119.4}
{"angle": "C8-C9-C14", "value_degrees": 123.9}
{"angle": "C10-C9-C14", "value_degrees": 116.7}
{"angle": "C9-C10-C11", "value_degrees": 119.6}
{"angle": "C10-C11-N12", "value_degrees": 123.8}
{"angle": "C11-N12-C13", "value_degrees": 116.5}
{"angle": "N12-C13-C14", "value_degrees": 124.2}